Distorted molecules, calculated positions (Å), displacements from the relaxed shape (Å), forces (eV/Å, ±0.009) and work on the way back, half of force times distance (eV). Atoms in the order of the SMILES, hydrogens last

O=C(Br)CCc1ccccc1

atom  x (Å)  y (Å)  z (Å)  dx (Å)  dy (Å)  dz (Å)  Fx (eV/Å)  Fy (eV/Å)  Fz (eV/Å)  work (eV)
O1    0.97   -3.33  -2.16  -0.11   -0.05   -0.03   -1.69      1.17       1.79       -0.04
C2    0.16   -3.08  -1.30  -0.05   0.08    0.04    2.54       -2.82      -2.47      0.23
Br3   -1.04  -4.66  -0.82  -0.08   0.02    0.09    0.13       0.64       0.06       0.00
C4    -0.12  -1.89  -0.51  0.05    0.04    0.06    -0.73      0.82       -2.99      0.09
C5    0.79   -0.68  -0.89  0.06    0.06    -0.01   -1.34      -0.67      -1.28      0.05
C6    0.39   0.52   -0.05  0.08    0.05    0.04    -7.44      -5.68      -19.28     0.83
C7    0.85   0.67   0.97   0.01    -0.03   -0.21   10.41      4.30       26.01      2.74
C8    0.44   1.78   2.01   0.02    -0.01   0.07    -4.13      0.44       -7.46      0.30
C9    -0.55  2.71   1.58   -0.02   0.05    0.15    2.53       -5.91      -5.06      0.55
C10   -1.02  2.38   0.16   0.05    -0.06   0.00    -1.37      3.06       2.99       0.13
C11   -0.68  1.26   -0.49  -0.03   -0.09   0.10    -2.39      2.40       -5.36      0.34
H12   -1.16  -1.79  -0.87  0.06    -0.08   -0.08   0.14       0.91       0.42       0.05
H13   -0.24  -2.26  0.44   -0.10   -0.07   -0.06   0.18       -0.06      2.61       0.09
H14   0.70   -0.58  -2.03  0.02    -0.05   -0.08   0.02       0.30       1.79       0.08
H15   1.81   -0.91  -0.68  0.05    0.09    -0.02   0.97       -0.43      0.21       0.00
H16   1.62   0.05   1.64   0.03    0.02    0.06    -1.34      0.76       -2.52      0.09
H17   0.68   1.99   2.93   -0.17   0.03    0.01    2.50       -0.16      4.83       0.19
H18   -0.90  3.54   2.03   -0.04   0.03    0.02    -0.96      2.48       1.77       -0.07
H19   -1.71  3.15   -0.29  0.10    0.03    -0.05   0.56       -1.08      0.34       0.00
H20   -1.12  1.24   -1.69  -0.06   0.06    -0.11   1.42       -0.48      3.61       0.26

Sum of the work: 5.89 eV. Energy above the relaxed shape: 5.37 eV

C[C@@H](OS(C)(=O)=O)C(N)=O

atom  x (Å)  y (Å)  z (Å)  dx (Å)  dy (Å)  dz (Å)  Fx (eV/Å)  Fy (eV/Å)  Fz (eV/Å)  work (eV)
C1    -0.74  -1.37  -1.60  0.06    -0.07   0.08    -3.83      1.11       -1.41      0.21
C2    -0.77  -0.67  -0.24  0.03    0.00    0.07    -0.64      1.70       -1.21      0.05
O3    0.41   0.17   -0.17  0.03    -0.01   0.06    -1.80      1.13       -2.90      0.12
S4    1.16   0.36   1.11   -0.08   0.16    0.01    10.57      -23.84     -11.15     2.39
C5    2.73   0.57   0.34   -0.06   -0.04   -0.05   2.25       2.77       4.35       0.23
O6    1.22   -1.10  1.59   -0.06   0.00    -0.08   0.13       4.19       -0.35      -0.01
O7    0.73   1.20   1.92   -0.06   -0.10   0.02    -7.62      16.81      14.15      0.47
C8    -2.00  0.21   0.12   0.07    0.09    0.17    -4.10      -14.10     -9.44      1.58
N9    -1.93  1.33   0.43   0.01    0.01    -0.12   1.39       15.44      8.81       0.44
O10   -3.10  -0.21  -0.40  0.04    0.14    -0.02   1.30       -0.66      1.72       0.04
H11   -0.72  -0.61  -2.42  0.06    -0.08   0.02    -0.09      -0.44      0.74       -0.02
H12   -1.80  -1.91  -1.75  -0.09   -0.03   0.04    2.48       1.07       0.52       0.12
H13   0.06   -2.03  -1.82  -0.01   -0.08   -0.03   0.70       -0.64      0.65       -0.01
H14   -0.77  -1.37  0.50   -0.05   0.06    0.03    0.70       -2.12      2.24       0.05
H15   2.74   1.54   -0.12  0.06    -0.01   0.03    0.06       0.42       -0.97      0.01
H16   3.59   0.71   1.20   0.11    -0.02   -0.02   -2.41      -0.45      -1.72      0.11
H17   3.05   -0.25  -0.22  -0.05   -0.05   0.04    -0.16      -1.27      -1.16      -0.01
H18   -1.00  1.57   0.94   0.07    -0.05   -0.02   -2.61      0.33       -1.05      0.09
H19   -2.91  1.79   0.86   -0.12   0.00    0.04    3.69       -1.45      -1.82      0.26

Sum of the work: 6.11 eV. Energy above the relaxed shape: 5.80 eV